Heats of reaction (computed, gas phase, 298.15 K, from a machine-learned potential, ±0.6 kcal/mol)

reaction: type; reaction enthalpy (kcal/mol)
- CP(C)C1CCCCN1 + ClCl (chlorine) ⇌ CP(C)C1CC(Cl)CCN1 + Cl (hydrogen chloride): chlorination of a saturated carbon; -31.8
- CP(C)C1CCCCN1 + ClCl (chlorine) ⇌ CP(C)C1NCCCC1Cl + Cl (hydrogen chloride): chlorination of a saturated carbon; -31.3